**Reaction enthalpies from bond strengths, calculated (gas phase, 298.15 K, bond dissociation enthalpies in kcal/mol, ±0.5 kcal/mol)**

N#CC1CCC(N)CC1 + CCl -> CN + N#CC1CCC(Cl)CC1
Broken: N-C in N#CC1CCC(N)CC1 86.8, C-Cl in CCl 83.6
Formed: N-C in CN 84.2, C-Cl in N#CC1CCC(Cl)CC1 86.1
ΔH = 170.4 - 170.3 = 0.1 kcal/mol